Computed dissociation curves of Fc1ccccc1 and C1CCCC1, C···C (isolated molecules, molecules kept rigid in the shapes that they have in contact, zero with the same shapes far apart, machine-learned potential, ±0.1 kcal/mol):

distance (Å): interaction energy (kcal/mol)
3.45: -1.4
3.65: -2.8
3.85: -3.1
4.05: -2.9
4.25: -2.6
4.55: -1.9
4.85: -1.4
5.35: -0.8
5.85: -0.5
6.85: -0.2
7.85: -0.1
9.85: 0.0